**Calculated geometry (gas phase, Å, at the energy minimum)**

33
C9H15F3N2O3S
F 2.1112 -1.1644 2.8373
H -1.6963 -1.3947 -0.1123
H 0.1905 2.1712 -3.0347
H 1.7300 1.9323 -2.2006
O 0.8759 0.0445 1.4273
C 0.2963 -0.7735 -1.9869
C 1.4189 -1.3309 -1.1170
H 0.2558 -2.8674 -0.1323
H -1.5741 0.2772 -1.7624
F 0.4512 -0.0494 3.6077
N 0.8301 0.1603 -2.9811
C 0.0559 -1.0741 0.9855
C -1.0847 -0.5222 0.1456
C -1.6637 1.9484 1.5347
S -2.3350 0.3900 1.0624
C 0.7415 1.5083 -2.3681
O -2.5873 -0.3752 2.2510
C 1.3915 -0.0524 2.6619
C 0.8939 -2.0213 0.1370
H -0.3562 -1.5684 1.8641
O -3.3939 0.6357 0.1261
H 2.0184 -2.0189 -1.7109
H -0.8708 1.7971 2.2591
H -2.5010 2.4750 1.9884
F 2.1797 0.9917 2.8562
H 1.7133 -2.4151 0.7350
H 0.2385 0.1374 -3.7998
H 0.7436 1.3097 -0.3463
H -0.2288 -1.5898 -2.4865
C -0.6684 0.1102 -1.1746
N 0.0492 1.3845 -1.0788
H -1.3100 2.4586 0.6438
H 2.0846 -0.5143 -0.8307

Structure: CS(=O)(=O)[C@H]1[C@H]2NCN[C@H]2CC[C@H]1OC(F)(F)F

33
C9H15F3N2O3S
H -0.2309 0.2961 -2.0390
H -2.5645 1.7763 1.8562
C 1.5489 -0.7485 -1.5055
H -0.1414 -1.6377 0.2774
C 2.0275 0.4182 -0.6336
C -2.4987 1.9587 0.7873
N -2.0003 -0.9517 -0.4790
H 1.6990 1.3472 1.2818
H 1.8500 -1.7012 -1.0615
H -0.3781 -2.6025 -1.9997
C 0.0450 -0.6611 -1.5942
H -0.5072 0.2427 1.7355
N -0.6761 -1.6914 -2.3369
C -0.1633 0.4038 0.7114
H 2.0029 -0.6816 -2.4932
O 1.8210 -0.7225 1.4644
H -2.4640 -0.6544 -2.5157
F 1.3466 0.0827 3.4861
C -0.5739 -0.7487 -0.1999
H -2.9667 1.1662 0.2106
H -2.6628 -2.3323 -1.9829
H -2.3673 -1.6652 0.1352
H 3.1069 0.3843 -0.4921
F 2.5953 -1.6589 3.2445
C 2.2674 -0.4985 2.7045
C 1.3778 0.4588 0.7417
O -0.1337 2.9463 1.2178
S -0.8025 2.0429 0.3230
H -2.9077 2.9367 0.5429
C -2.0447 -1.4424 -1.8927
O -0.7346 2.2826 -1.0912
H 1.7878 1.3598 -1.1323
F 3.3423 0.2953 2.7293

Structure: CS(=O)(=O)[C@H]1[C@H]2NCN[C@@H]2CC[C@@H]1OC(F)(F)F

41
C15H21NO3S
O 0.5269 3.2771 -0.3656
C -2.0559 -1.0071 -1.4383
C 2.1424 0.5217 4.5750
H -2.7718 0.4400 0.8198
H -3.0139 -0.5018 -1.5905
H -1.1564 0.3144 -2.8655
N 1.8596 -0.7063 4.1335
H -0.0829 -3.1934 -1.6614
C 2.1287 1.5230 -1.3745
H 1.1862 2.4288 1.9376
C -0.7150 1.0735 -0.9364
S 0.5326 2.2773 -1.4021
C -0.8928 -0.1068 -1.8932
C 1.3620 1.5622 2.5625
C -1.9257 -1.3841 0.0356
H 0.8976 -1.1533 -1.2070
C -1.8972 -2.2159 -2.3556
H -1.0245 -1.9828 0.1877
C 1.9142 1.6740 3.8315
O 0.2530 2.6526 -2.7591
H -1.5946 1.7171 -1.0639
C 1.3201 -0.8113 2.9190
H 2.3107 1.0910 -0.3967
O 0.5557 0.0585 0.8475
H -2.2724 -1.9672 -3.3495
C -1.8556 -0.1485 0.9223
H 2.8100 2.3489 -1.5708
C 0.2788 -1.0904 -2.0993
C 1.0537 0.2859 2.1063
H 2.1740 2.6415 4.2356
H 2.1985 0.7798 -2.1599
C -0.3788 -2.4576 -2.4077
H 0.9130 -0.7641 -2.9218
H -2.4508 -3.0855 -2.0015
C -0.6760 0.7367 0.5475
H -0.0703 -2.8481 -3.3752
H -0.7090 1.6705 1.1081
H 1.0897 -1.8063 2.5586
H -1.7635 -0.4205 1.9752
H 2.5723 0.5838 5.5656
H -2.7726 -2.0072 0.3266

Structure: CS(=O)(=O)[C@H]1[C@H]2CCC[C@H]2CC[C@H]1Oc1cccnc1

41
C15H21NO3S
C -1.7619 -1.6666 -0.8776
N -3.9542 -2.0322 -1.7742
C 2.4974 1.9594 0.3643
H -4.5650 -3.9881 -1.9307
H 0.6810 1.9541 2.2614
H 0.3413 4.2427 1.4990
H -0.9264 0.0176 2.6773
O -0.7921 -0.7404 -0.5835
C -1.5475 -3.0323 -0.7377
S 2.2028 -1.3397 -0.1309
C -3.7514 -3.3434 -1.6264
C -2.5752 -3.8842 -1.1188
H -0.6015 -3.4023 -0.3647
C -2.9699 -1.2150 -1.3984
C -1.1606 1.6046 1.2306
H 3.1531 1.7226 -0.4711
C 0.2831 2.0687 1.2437
H 1.0002 -1.0940 -2.1436
H -2.4624 -4.9553 -1.0355
H 0.7338 1.2933 -0.6861
C 2.0934 3.4535 0.4055
H -2.2528 -0.2479 1.5566
H 2.2748 3.9354 -0.5535
H -1.7719 2.2033 1.9073
H -3.1306 -0.1507 -1.5186
O 1.7199 -2.6809 0.0658
H 2.3600 0.0733 -2.0136
O 3.5437 -1.0074 0.2585
C -1.2324 0.1318 1.6336
H -1.5701 1.7320 0.2252
H 2.6949 -1.6450 -2.3520
H 1.5144 -0.3186 1.7774
C 1.1074 -0.2333 0.7636
C 1.1615 1.2205 0.3200
H 2.6839 3.9901 1.1456
H -0.0111 3.6872 -0.1309
C -0.3292 -0.7488 0.7773
H 3.0344 1.6753 1.2704
C 2.0322 -0.9480 -1.8436
C 0.5869 3.4821 0.7598
H -0.3340 -1.7735 1.1484

Structure: CS(=O)(=O)[C@H]1[C@@H]2CCC[C@H]2CC[C@H]1Oc1cccnc1

26
C8H14O3S
S 2.2233 -0.0952 -0.6389
C -2.0658 0.2405 1.4762
C -0.9424 -1.6052 0.1737
H -2.9037 0.2489 0.7695
H 0.1366 -2.1458 -1.6533
H 0.0147 -0.1418 1.4802
H -2.6470 1.7991 2.4984
H -0.8889 0.3202 -2.6091
O 1.9338 -1.3071 0.0736
C -0.7041 -1.5257 -1.3504
C 0.7441 0.6671 -1.1937
C -0.4836 -0.0611 -1.6835
C -0.5468 0.7503 -0.4183
H -1.0062 1.7277 -0.3841
H 3.7685 0.6770 0.9040
H 2.1081 1.1822 1.3390
H -0.2359 -2.2815 0.6426
C 2.8294 1.0804 0.5325
O 3.1331 -0.1259 -1.7466
H -1.9477 -1.9820 0.3749
H 1.0097 1.5487 -1.7631
O -1.8569 1.5350 2.0256
H -2.2898 -0.4847 2.2634
H -1.5789 -1.8704 -1.9002
C -0.8010 -0.1800 0.7571
H 2.9973 2.0292 0.0304

Structure: CS(=O)(=O)[C@H]1[C@H]2CC[C@H](CO)[C@H]21

26
C8H14O3S
H 0.8460 2.4739 2.7568
H 0.4299 -1.8308 0.6379
C -0.5915 0.2892 -1.2117
C -1.1293 -1.0097 -0.6423
H -2.3818 -1.8985 0.8484
C -2.0939 -0.8908 0.5294
H -0.7101 -0.4508 1.8357
H -0.1361 -2.9475 -0.5900
C 0.5715 1.0725 -0.6427
H -1.2816 0.8945 -1.7839
H 0.6180 2.0854 -1.0270
H -1.7081 -1.4538 -1.4601
H 1.1581 0.4235 -2.6569
H 2.1898 -1.4454 -0.8861
H 1.2191 -1.9652 -2.2561
H 0.4606 3.3040 1.2251
C 1.1993 -1.3824 -1.3346
C 0.0996 -1.9029 -0.3929
O -1.5988 -0.1429 1.6215
H -0.6272 2.0058 1.8475
S 1.3551 1.1486 0.9347
O 1.2358 -0.0827 1.6736
C 0.3951 2.3679 1.7725
H -3.0008 -0.3788 0.2075
C 0.8146 0.0394 -1.7078
O 2.6667 1.6777 0.7014

Structure: CS(=O)(=O)[C@H]1[C@H]2CC[C@@H](CO)[C@H]21